Geometry and vibrations of CC(C)c1ncc(Br)cn1, C7H9BrN2, calculated (gas phase, Å, at the energy minimum)

19
CC(C)c1ncc(Br)cn1 C7H9BrN2
N -1.0427 0.5197 0.2237
H -3.0921 0.7420 0.3616
C -0.0518 -0.3100 -0.1295
H -1.6002 -2.9814 -1.1523
C 1.6372 0.4832 1.5144
C -1.4638 -1.9822 -0.7599
C -2.5482 -1.1915 -0.4202
H 0.9046 2.2405 -0.4880
C -2.2868 0.0770 0.0774
H 2.6033 1.7947 -0.6991
C 1.5771 1.4456 -0.8079
H 0.9669 1.2602 1.8796
H 2.6643 0.8238 1.6400
C 1.3545 0.1969 0.0416
Br -4.3109 -1.8094 -0.6221
N -0.2125 -1.5452 -0.6159
H 2.0107 -0.6006 -0.3053
H 1.3946 1.2446 -1.8631
H 1.4957 -0.4081 2.1249

Harmonic vibrations (cm^-1): 26, 65, 152, 196, 232, 236, 257, 302, 354, 354, 408, 501, 538, 633, 655, 802, 825, 920, 938, 950, 981, 986, 1030, 1081, 1138, 1140, 1189, 1196, 1254, 1309, 1357, 1378, 1399, 1404, 1416, 1465, 1494, 1499, 1509, 1524, 1585, 1605, 3038, 3039, 3080, 3115, 3118, 3122, 3128, 3183, 3186
Zero-point energy: 396.5 kJ/mol
Entropy at 298.15 K (vibrations below 60 cm^-1 counted as 60): 417.5 J/(mol K)
Rotational constants (GHz): 3.407, 0.379, 0.368